Computed bond dissociation enthalpies (gas phase, 298.15 K, machine-learned potential, ±0.6 kcal/mol):

Cc1ccc(CC(=O)c2ccco2)cc1

bond  radicals formed                                    bond dissociation enthalpy (kcal/mol)
C-C   [CH2]c1ccc(C)cc1 + O=[C]c1ccco1                    73.5
C-H   Cc1ccc([CH]C(=O)c2ccco2)cc1 + hydrogen atom, [H]   82.6
C-H   [CH2]c1ccc(CC(=O)c2ccco2)cc1 + hydrogen atom, [H]  89.3
C-C   Cc1cc[c]cc1 + [CH2]C(=O)c1ccco1                    96.8
C-C   methyl radical, [CH3] + O=C(Cc1cc[c]cc1)c1ccco1    103.4
C-C   Cc1ccc(C[C]=O)cc1 + [c]1ccco1                      107.2
C-H   Cc1[c]cc(CC(=O)c2ccco2)cc1 + hydrogen atom, [H]    112.4
C-H   Cc1c[c]c(CC(=O)c2ccco2)cc1 + hydrogen atom, [H]    112.9
C-H   Cc1ccc(CC(=O)c2cc[c]o2)cc1 + hydrogen atom, [H]    119.5
C-H   Cc1ccc(CC(=O)c2c[c]co2)cc1 + hydrogen atom, [H]    120.1
C-H   Cc1ccc(CC(=O)c2[c]cco2)cc1 + hydrogen atom, [H]    120.7

CSc1nc2ccc(S)cc2[nH]1

bond  radicals formed                                 bond dissociation enthalpy (kcal/mol)
C-S   methyl radical, [CH3] + [S]c1nc2ccc(S)cc2[nH]1  66.5
S-H   CSc1nc2ccc([S])cc2[nH]1 + hydrogen atom, [H]    77.8
C-S   CSc1nc2cc[c]cc2[nH]1 + sulfanyl radical, [SH]   87.7
N-H   CSC1=Nc2ccc(S)cc2[N]1 + hydrogen atom, [H]      91.0
C-S   C[S] + Sc1ccc2n[c][nH]c2c1                      92.4
C-H   [CH2]Sc1nc2ccc(S)cc2[nH]1 + hydrogen atom, [H]  96.0
C-H   CSc1nc2c[c]c(S)cc2[nH]1 + hydrogen atom, [H]    113.2
C-H   CSc1nc2ccc(S)[c]c2[nH]1 + hydrogen atom, [H]    113.9
C-H   CSc1nc2[c]cc(S)cc2[nH]1 + hydrogen atom, [H]    114.5